## Proton affinities of CN(C)C1CCCCC1, calculated (isolated molecules, 298.15 K, machine-learned potential, ±2 kJ/mol)

ion formed,atom,proton affinity (kJ/mol)
C[NH+](C)C1CCCCC1,N,980.2